Distorted molecules: computed positions (Å), displacements from the relaxed shape (Å), forces (kcal/mol/Å, ±0.2) and work on the way back, half of force times distance (kcal/mol); atoms in the order of the SMILES, hydrogens last

**CC#CCC(=S)OCS(C)(=O)=O**

C1: at (0.719, 2.233, 2.537); moved by (0.000, 0.000, 0.000); force (-0.3, 0.7, -0.2); work (0.0)
C2: at (-0.381, 1.558, 1.854); moved by (0.000, 0.000, 0.000); force (0.9, 0.8, 0.4); work (0.0)
C3: at (-1.290, 0.994, 1.300); moved by (0.000, 0.000, 0.000); force (-0.3, -0.6, -0.5); work (0.0)
C4: at (-2.346, 0.288, 0.572); moved by (0.000, 0.000, 0.000); force (9.1, -11.6, 1.0); work (0.0)
C5: at (-1.758, -0.327, -0.677); moved by (0.000, 0.000, 0.000); force (23.1, -32.8, 14.8); work (0.0)
S6: at (-1.978, 0.254, -2.177); moved by (0.000, 0.000, 0.000); force (10.5, -19.3, 22.2); work (0.0)
O7: at (-0.867, -1.598, -0.250); moved by (0.149, -0.211, 0.072); force (-124.5, 138.3, 29.2); work (22.8)
C8: at (-0.219, -2.041, -1.289); moved by (0.000, 0.000, 0.000); force (58.6, -61.4, -33.7); work (0.0)
S9: at (1.513, -1.633, -1.057); moved by (0.000, 0.000, 0.000); force (2.2, -9.4, -11.4); work (0.0)
C10: at (1.567, 0.118, -1.249); moved by (0.000, 0.000, 0.000); force (0.7, 1.8, 1.8); work (0.0)
O11: at (2.191, -2.254, -2.155); moved by (0.000, 0.000, 0.000); force (8.2, 0.8, -3.8); work (0.0)
O12: at (1.869, -1.946, 0.293); moved by (0.000, 0.000, 0.000); force (1.7, 1.5, 1.6); work (0.0)
H13: at (1.608, 2.245, 1.909); moved by (0.000, 0.000, 0.000); force (-0.1, -0.1, 0.0); work (0.0)
H14: at (0.967, 1.721, 3.463); moved by (0.000, 0.000, 0.000); force (-0.1, -0.3, 0.3); work (0.0)
H15: at (0.453, 3.263, 2.770); moved by (0.000, 0.000, 0.000); force (0.1, -0.6, -0.1); work (0.0)
H16: at (-2.758, -0.509, 1.194); moved by (0.000, 0.000, 0.000); force (0.0, -0.1, 0.3); work (0.0)
H17: at (-3.143, 0.968, 0.288); moved by (0.000, 0.000, 0.000); force (-0.2, -0.5, -1.3); work (0.0)
H18: at (-0.280, -3.113, -1.111); moved by (0.000, 0.000, 0.000); force (15.8, -12.6, -21.4); work (0.0)
H19: at (-0.515, -1.780, -2.303); moved by (0.000, 0.000, 0.000); force (-6.4, 5.0, 1.5); work (0.0)
H20: at (0.970, 0.580, -0.465); moved by (0.000, 0.000, 0.000); force (0.4, 0.0, -0.2); work (0.0)
H21: at (2.616, 0.383, -1.135); moved by (0.000, 0.000, 0.000); force (0.0, 0.7, 0.0); work (0.0)
H22: at (1.207, 0.383, -2.238); moved by (0.000, 0.000, 0.000); force (0.4, -0.2, -0.4); work (0.0)

Sum of the work: 22.8 kcal/mol. Energy above the relaxed shape: 27.3 kcal/mol

**CCc1ccc(N(C)C)s1**

C1: at (0.505, -0.259, -3.679); moved by (-0.105, 0.087, 0.044); force (161.5, -271.1, -90.4); work (22.3)
C2: at (0.199, 0.779, -3.009); moved by (0.059, -0.084, -0.091); force (26.8, 278.8, 207.9); work (20.4)
C3: at (0.415, 0.689, -1.326); moved by (0.161, 0.018, 0.113); force (-120.8, -77.6, -205.4); work (22.0)
C4: at (0.979, 1.352, -0.430); moved by (-0.052, 0.009, 0.118); force (129.1, 119.9, 5.2); work (2.5)
C5: at (0.795, 0.827, 0.862); moved by (-0.083, -0.084, 0.058); force (248.1, 292.4, 29.4); work (21.7)
C6: at (0.088, -0.109, 0.866); moved by (0.107, 0.009, -0.059); force (-269.9, -290.3, 69.3); work (17.8)
N7: at (-0.308, -0.744, 2.086); moved by (0.049, 0.108, 0.031); force (-39.6, -72.8, -57.3); work (5.8)
C8: at (0.274, -0.295, 3.314); moved by (0.111, 0.014, 0.021); force (-307.7, -95.8, 38.7); work (17.3)
C9: at (-1.781, -1.353, 2.185); moved by (-0.038, -0.080, 0.038); force (73.7, 277.3, -94.5); work (14.3)
S10: at (-0.727, -0.476, -0.752); moved by (-0.038, 0.059, -0.127); force (29.3, -9.8, 56.7); work (4.4)
H11: at (0.408, -0.139, -4.711); moved by (-0.127, 0.013, 0.082); force (1.5, 3.0, -41.8); work (1.8)
H12: at (-0.003, -1.211, -3.447); moved by (-0.009, 0.012, 0.048); force (-5.0, 11.4, 3.9); work (-0.2)
H13: at (1.740, -0.651, -3.444); moved by (0.094, -0.068, 0.042); force (-75.8, 27.6, -21.6); work (5.0)
H14: at (-0.767, 1.083, -3.168); moved by (0.126, -0.015, 0.017); force (-62.2, 17.3, 0.7); work (4.0)
H15: at (0.788, 1.795, -3.284); moved by (0.052, 0.056, -0.105); force (-19.9, -52.1, 8.6); work (2.4)
H16: at (1.703, 2.128, -0.904); moved by (0.014, -0.018, -0.057); force (-23.3, -21.9, 42.4); work (1.2)
H17: at (1.386, 1.247, 1.733); moved by (-0.023, -0.096, 0.097); force (-25.3, -13.3, -25.8); work (0.3)
H18: at (1.147, -0.174, 3.235); moved by (-0.100, 0.059, 0.002); force (285.5, 25.1, -15.1); work (13.5)
H19: at (-0.193, 0.599, 3.525); moved by (0.052, -0.085, 0.005); force (-19.3, 58.8, 25.4); work (2.9)
H20: at (-0.120, -1.038, 4.139); moved by (-0.030, -0.051, 0.036); force (33.2, 30.9, -32.8); work (1.9)
H21: at (-2.386, -0.365, 2.335); moved by (0.045, 0.061, 0.071); force (6.6, -47.7, -4.1); work (1.5)
H22: at (-2.003, -1.791, 1.337); moved by (0.023, 0.036, 0.082); force (-25.2, -51.4, -92.4); work (5.0)
H23: at (-1.744, -1.863, 2.934); moved by (0.108, 0.073, -0.069); force (-1.2, -138.7, 193.1); work (11.8)

Sum of the work: 199.7 kcal/mol. Energy above the relaxed shape: 185.0 kcal/mol